Conformers of C=C(C)[C@](C)(O)OC (computed, isolated molecules, atoms numbered as in the SMILES, hydrogens last, ±0.4 kJ/mol):

conformer: shape, ΔE (kJ/mol)
- 1: C1-C2-C4-C5 117°; C2-C4-O6-H17 174°; C2-C4-O7-C8 58°, 0.0
- 2: C1-C2-C4-C5 -88°; C2-C4-O6-H17 172°; C2-C4-O7-C8 67°, 4.3
- 3: C1-C2-C4-C5 103°; C2-C4-O6-H17 -40°; C2-C4-O7-C8 68°, 5.1
- 4: C1-C2-C4-C5 -124°; C2-C4-O6-H17 -55°; C2-C4-O7-C8 -177°, 5.2
- 5: C1-C2-C4-C5 -3°; C2-C4-O6-H17 -162°; C2-C4-O7-C8 -65°, 12.1